# Bond lengths and angles, calculated (gas phase, atoms numbered as in the SMILES, hydrogens last)

## NC(=O)C/C=C/C=O

bond   length (Å)
N1-C2  1.356
C2=O3  1.214
C2-C4  1.521
C4-C5  1.492
C5=C6  1.337
C6-C7  1.467
C7=O8  1.211

angle     value (degrees)
N1-C2-O3  122.8
N1-C2-C4  115.2
O3-C2-C4  121.9
C2-C4-C5  111.0
C4-C5-C6  124.6
C5-C6-C7  120.2
C6-C7-O8  124.0

## NC(=O)C/C=C\CO

bond   length (Å)
N1-C2  1.351
C2=O3  1.223
C2-C4  1.517
C4-C5  1.509
C5=C6  1.335
C6-C7  1.501
C7-O8  1.404

angle     value (degrees)
N1-C2-O3  121.5
N1-C2-C4  116.3
O3-C2-C4  122.2
C2-C4-C5  110.7
C4-C5-C6  127.3
C5-C6-C7  130.0
C6-C7-O8  116.5

## NC(=O)C/C=C\c1ccc(F)cc1

bond     length (Å)
N1-C2    1.358
C2=O3    1.216
C2-C4    1.520
C4-C5    1.502
C5=C6    1.339
C6-C7    1.472
C7:C8    1.399
C8:C9    1.388
C9:C10   1.383
C10-F11  1.344
C10:C12  1.382
C12:C13  1.391
C13:C7   1.399

angle        value (degrees)
N1-C2-O3     122.2
N1-C2-C4     115.2
O3-C2-C4     122.6
C2-C4-C5     111.0
C4-C5-C6     126.7
C5-C6-C7     127.8
C6-C7-C8     118.7
C6-C7-C13    122.6
C8-C7-C13    118.6
C7-C8-C9     121.3
C8-C9-C10    118.3
C9-C10-F11   118.7
C9-C10-C12   122.3
F11-C10-C12  119.0